**Reaction enthalpies from bond strengths (computed, isolated molecules, 298.15 K, bond dissociation enthalpies in kcal/mol, machine-learned potential, ±0.4 kcal/mol)**

NCC=CF + N → NF + C=CCN
Broken: F-C in NCC=CF 123.8, N-H in N 107.2
Formed: F-N in NF 69.7, C-H in C=CCN 111.3
ΔH = 231.0 - 181.0 = 50.0 kcal/mol

COCCOC(=O)O + F → COCCF + O=C(O)O
Broken: C-O in COCCOC(=O)O 89.9, F-H in F 136.3
Formed: C-F in COCCF 112.4, O-H in O=C(O)O 110.4
ΔH = 226.2 - 222.8 = 3.4 kcal/mol